Enthalpies of isomers, computed (gas phase, 298.15 K, ±0.8 kJ/mol):

**C4H9ClO2S**

{"isomer": "C[S@@](=O)[C@@H](O)CCCl", "relative_enthalpy_kj_per_mol": 4}
{"isomer": "C[S@@](=O)[C@H](O)CCCl", "relative_enthalpy_kj_per_mol": 0}

**C7H13NO**

{"isomer": "N[C@@]12CCC[C@H]1OCC2", "relative_enthalpy_kj_per_mol": 51}
{"isomer": "N[C@@]12CCC[C@@H]1OCC2", "relative_enthalpy_kj_per_mol": 0}

**C16H24BN3O3**

{"isomer": "Cc1cc(B(O)O)c(/C=N\\[C@@H]2C[C@H](C(C)C)NCN2)cc1C=O", "relative_enthalpy_kj_per_mol": 29}
{"isomer": "Cc1cc(B(O)O)c(/C=N\\[C@@H]2C[C@@H](C(C)C)NCN2)cc1C=O", "relative_enthalpy_kj_per_mol": 28}
{"isomer": "Cc1cc(B(O)O)c(/C=N/[C@@H]2C[C@@H](C(C)C)NCN2)cc1C=O", "relative_enthalpy_kj_per_mol": 3}
{"isomer": "Cc1cc(B(O)O)c(/C=N/[C@@H]2C[C@H](C(C)C)NCN2)cc1C=O", "relative_enthalpy_kj_per_mol": 0}